Calculated conformers (gas phase, atoms numbered as in the SMILES, hydrogens last, ±0.1 kcal/mol):

COC(=O)/C=C/C=C\C=C/c1ccc(N)cc1

| conformer | shape | energy above the lowest (kcal/mol) |
| --- | --- | --- |
| 1 | C1-O2-C3-O4 0°; O2-C3-C5-C6 179°; C5-C6-C7-C8 179°; C7-C8-C9-C10 173°; C9-C10-C11-C12 -36° | 0.00 |
| 2 | C1-O2-C3-O4 0°; O2-C3-C5-C6 -1°; C5-C6-C7-C8 179°; C7-C8-C9-C10 172°; C9-C10-C11-C12 146° | 0.64 |
| 3 | C1-O2-C3-O4 0°; O2-C3-C5-C6 178°; C5-C6-C7-C8 169°; C7-C8-C9-C10 -48°; C9-C10-C11-C12 -41° | 2.83 |
| 4 | C1-O2-C3-O4 -3°; O2-C3-C5-C6 -8°; C5-C6-C7-C8 166°; C7-C8-C9-C10 -46°; C9-C10-C11-C12 146° | 2.89 |

FC(F)(F)[C@]12CCSC[C@]1(Cl)CCN2

| conformer | shape | energy above the lowest (kcal/mol) |
| --- | --- | --- |
| 1 | F1-C2-C5-C6 -48°; C2 on C5 axial; N14 on C5 equatorial; Cl11 on C10 axial; C12 on C10 equatorial | 0.00 |
| 2 | F1-C2-C5-C6 -175°; C2 on C5 axial; N14 on C5 equatorial; Cl11 on C10 axial; C12 on C10 equatorial | 1.75 |
| 3 | F1-C2-C5-C6 -68° | 5.89 |

C=CC[C@H](O)CC(=O)CCOC

| conformer | shape | energy above the lowest (kcal/mol) |
| --- | --- | --- |
| 1 | C1-C2-C3-C4 -121°; C2-C3-C4-O5 -63°; C3-C4-O5-H19 175°; C3-C4-C6-C7 179°; C4-C6-C7-O8 -5°; hydrogen bond O5-H···O8 2.09 Å | 0.00 |
| 2 | C1-C2-C3-C4 121°; C2-C3-C4-O5 61°; C3-C4-O5-H19 176°; C3-C4-C6-C7 -179°; C4-C6-C7-O8 -9°; hydrogen bond O5-H···O8 2.06 Å | 0.48 |
| 3 | C1-C2-C3-C4 5°; C2-C3-C4-O5 -65°; C3-C4-O5-H19 -47°; C3-C4-C6-C7 60°; C4-C6-C7-O8 -97°; hydrogen bond O5-H···O11 1.91 Å | 1.07 |
| 4 | C1-C2-C3-C4 -117°; C2-C3-C4-O5 -172°; C3-C4-O5-H19 180°; C3-C4-C6-C7 -177°; C4-C6-C7-O8 -16°; hydrogen bond O5-H···O8 2.05 Å | 1.41 |
| 5 | C1-C2-C3-C4 -124°; C2-C3-C4-O5 -64°; C3-C4-O5-H19 173°; C3-C4-C6-C7 178°; C4-C6-C7-O8 -1°; hydrogen bond O5-H···O8 2.10 Å | 1.91 |

NC(=O)[C@H]1CC[C@H](F)C1

| conformer | shape | energy above the lowest (kcal/mol) |
| --- | --- | --- |
| 1 | H10-N1-C2-O3 176°; N1-C2-C4-C5 96° | 0.00 |
| 2 | H10-N1-C2-O3 1°; N1-C2-C4-C5 104° | 0.05 |
| 3 | H10-N1-C2-O3 -176°; N1-C2-C4-C5 111° | 2.17 |
| 4 | H10-N1-C2-O3 -165°; N1-C2-C4-C5 -37° | 2.99 |
| 5 | H10-N1-C2-O3 169°; N1-C2-C4-C5 -88° | 4.45 |

NC(=O)[C@H]1CC[C@@H](F)C1

| conformer | shape | energy above the lowest (kcal/mol) |
| --- | --- | --- |
| 1 | H10-N1-C2-O3 -7°; N1-C2-C4-C5 -73° | 0.00 |
| 2 | H10-N1-C2-O3 166°; N1-C2-C4-C5 49° | 1.75 |
| 3 | H10-N1-C2-O3 -12°; N1-C2-C4-C5 -174° | 2.48 |
| 4 | H10-N1-C2-O3 -172°; N1-C2-C4-C5 103° | 2.48 |
| 5 | H10-N1-C2-O3 -175°; N1-C2-C4-C5 156° | 2.52 |

N#CC[C@](O)(C#N)C[SiH3]

| conformer | shape | energy above the lowest (kcal/mol) |
| --- | --- | --- |
| 1 | C2-C3-C4-O5 56°; C3-C4-O5-H12 -61°; C3-C4-C8-Si9 -169° | 0.00 |
| 2 | C2-C3-C4-O5 53°; C3-C4-O5-H12 -61°; C3-C4-C8-Si9 -77° | 0.11 |
| 3 | C2-C3-C4-O5 -179°; C3-C4-O5-H12 176°; C3-C4-C8-Si9 180° | 0.67 |
| 4 | C2-C3-C4-O5 -177°; C3-C4-O5-H12 -69°; C3-C4-C8-Si9 -73° | 1.18 |
| 5 | C2-C3-C4-O5 58°; C3-C4-O5-H12 -176°; C3-C4-C8-Si9 64° | 2.39 |